**Conformers, computed (gas phase, atoms numbered as in the SMILES, hydrogens last, ±0.004 eV)**

CC(=O)CC(=O)c1cccc(O)c1

conformer: shape | relative energy (eV)
1: C1-C2-C4-C5 74°; C2-C4-C5-O6 -95°; C4-C5-C7-C8 -9°; C10-C11-O12-H22 -179° | 0.000
2: C1-C2-C4-C5 74°; C2-C4-C5-O6 -96°; C4-C5-C7-C8 171°; C10-C11-O12-H22 177° | 0.002
3: C1-C2-C4-C5 -73°; C2-C4-C5-O6 93°; C4-C5-C7-C8 9°; C10-C11-O12-H22 0° | 0.030
4: C1-C2-C4-C5 -52°; C2-C4-C5-O6 103°; C4-C5-C7-C8 4°; C10-C11-O12-H22 0° | 0.038
5: C1-C2-C4-C5 -75°; C2-C4-C5-O6 92°; C4-C5-C7-C8 -170°; C10-C11-O12-H22 -1° | 0.040

O=CC(=O)CCCO

1: O1-C2-C3-O4 165°; C2-C3-C5-C6 -105°; C3-C5-C6-C7 68°; C5-C6-C7-O8 -63°; C6-C7-O8-H16 172° | 0.000
2: O1-C2-C3-O4 -176°; C2-C3-C5-C6 170°; C3-C5-C6-C7 -82°; C5-C6-C7-O8 51°; C6-C7-O8-H16 52° | 0.002
3: O1-C2-C3-O4 -177°; C2-C3-C5-C6 176°; C3-C5-C6-C7 -70°; C5-C6-C7-O8 -57°; C6-C7-O8-H16 177° | 0.022
4: O1-C2-C3-O4 -176°; C2-C3-C5-C6 -91°; C3-C5-C6-C7 -52°; C5-C6-C7-O8 -50°; C6-C7-O8-H16 80°; hydrogen bond O8-H···O4 2.27 Å | 0.029
5: O1-C2-C3-O4 -178°; C2-C3-C5-C6 -180°; C3-C5-C6-C7 180°; C5-C6-C7-O8 61°; C6-C7-O8-H16 180° | 0.031

C[S@](=O)/C=C/C=C/C=C\C=O

1: C1-S2-C4-C5 119°; C4-C5-C6-C7 179°; C6-C7-C8-C9 -180°; C8-C9-C10-O11 180° | 0.000
2: C1-S2-C4-C5 119°; C4-C5-C6-C7 179°; C6-C7-C8-C9 -180°; C8-C9-C10-O11 -1° | 0.021
3: C1-S2-C4-C5 -120°; C4-C5-C6-C7 -179°; C6-C7-C8-C9 -180°; C8-C9-C10-O11 179° | 0.081
4: C1-S2-C4-C5 119°; C4-C5-C6-C7 -23°; C6-C7-C8-C9 -179°; C8-C9-C10-O11 179° | 0.123
5: C1-S2-C4-C5 118°; C4-C5-C6-C7 179°; C6-C7-C8-C9 41°; C8-C9-C10-O11 -171° | 0.128

C[S@](=O)/C=C/C=C\C=C\C=O

1: C1-S2-C4-C5 119°; C4-C5-C6-C7 179°; C6-C7-C8-C9 179°; C8-C9-C10-O11 180° | 0.000
2: C1-S2-C4-C5 118°; C4-C5-C6-C7 179°; C6-C7-C8-C9 179°; C8-C9-C10-O11 -1° | 0.099
3: C1-S2-C4-C5 -120°; C4-C5-C6-C7 -178°; C6-C7-C8-C9 178°; C8-C9-C10-O11 179° | 0.099
4: C1-S2-C4-C5 119°; C4-C5-C6-C7 173°; C6-C7-C8-C9 -37°; C8-C9-C10-O11 177° | 0.166